## Conformers of O=S(=O)(NCO)c1cccc(C(F)(F)F)c1 (calculated, gas phase, atoms numbered as in the SMILES, hydrogens last, ±0.1 kcal/mol)

conformer  shape                                                                                                                        relative energy (kcal/mol)
1          O1-S2-N4-C5 -22°; S2-N4-C5-O6 73°; N4-C5-O6-H20 -64°; O1-S2-C7-C8 7°; C10-C11-C12-F13 53°; hydrogen bond O6-H···O1 2.18 Å    0.00
2          O1-S2-N4-C5 155°; S2-N4-C5-O6 -73°; N4-C5-O6-H20 65°; O1-S2-C7-C8 40°; C10-C11-C12-F13 105°; hydrogen bond O6-H···O3 2.19 Å  0.01
3          O1-S2-N4-C5 23°; S2-N4-C5-O6 -73°; N4-C5-O6-H20 64°; O1-S2-C7-C8 -4°; C10-C11-C12-F13 38°; hydrogen bond O6-H···O1 2.18 Å    0.04
4          O1-S2-N4-C5 23°; S2-N4-C5-O6 -73°; N4-C5-O6-H20 64°; O1-S2-C7-C8 2°; C10-C11-C12-F13 -168°; hydrogen bond O6-H···O1 2.18 Å   0.04